Computed conformers (isolated molecules, atoms numbered as in the SMILES, hydrogens last, ±0.1 kcal/mol):

O/N=C(/CCF)c1ccccc1:

conformer: shape, energy above the lowest (kcal/mol)
1: H13-O1-N2-C3 179°; N2-C3-C4-C5 -121°; C3-C4-C5-F6 61°; N2-C3-C7-C8 -127°, 0.00
2: H13-O1-N2-C3 176°; N2-C3-C4-C5 -112°; C3-C4-C5-F6 -176°; N2-C3-C7-C8 49°, 0.03
3: H13-O1-N2-C3 -177°; N2-C3-C4-C5 0°; C3-C4-C5-F6 -180°; N2-C3-C7-C8 132°, 0.07
4: H13-O1-N2-C3 -177°; N2-C3-C4-C5 -69°; C3-C4-C5-F6 -66°; N2-C3-C7-C8 -45°, 0.63
5: H13-O1-N2-C3 -176°; N2-C3-C4-C5 108°; C3-C4-C5-F6 69°; N2-C3-C7-C8 -47°, 1.10

O/N=C(\CCF)c1ccccc1:

1: H13-O1-N2-C3 -179°; N2-C3-C4-C5 -76°; C3-C4-C5-F6 -67°; N2-C3-C7-C8 154°, 0.00
2: H13-O1-N2-C3 -177°; N2-C3-C4-C5 -89°; C3-C4-C5-F6 -178°; N2-C3-C7-C8 14°, 0.82
3: H13-O1-N2-C3 -178°; N2-C3-C4-C5 -93°; C3-C4-C5-F6 -177°; N2-C3-C7-C8 -162°, 0.86
4: H13-O1-N2-C3 -177°; N2-C3-C4-C5 -79°; C3-C4-C5-F6 -66°; N2-C3-C7-C8 -147°, 1.18

O=C(O)C(=O)Cc1ccccc1:

1: O1-C2-O3-H13 -179°; O1-C2-C4-O5 176°; C2-C4-C6-C7 -82°; C4-C6-C7-C8 -84°; hydrogen bond O3-H···O5 2.02 Å, 0.00
2: O1-C2-O3-H13 180°; O1-C2-C4-O5 -179°; C2-C4-C6-C7 180°; C4-C6-C7-C8 -90°; hydrogen bond O3-H···O5 2.02 Å, 1.01
3: O1-C2-O3-H13 0°; O1-C2-C4-O5 159°; C2-C4-C6-C7 -74°; C4-C6-C7-C8 103°, 2.66
4: O1-C2-O3-H13 0°; O1-C2-C4-O5 -179°; C2-C4-C6-C7 -180°; C4-C6-C7-C8 -89°, 3.86
5: O1-C2-O3-H13 0°; O1-C2-C4-O5 -29°; C2-C4-C6-C7 -64°; C4-C6-C7-C8 -62°, 4.43

C[Si](C)(CBr)ON[C@H]1CCC[C@H](S)C1:

1: C1-Si2-C4-Br5 60°; C1-Si2-O6-N7 178°; Si2-O6-N7-C8 -148°; O6-N7-C8-C9 73°; C11-C12-S13-H32 59°; N7 on C8 axial; S13 on C12 equatorial, 0.00
2: C1-Si2-C4-Br5 -176°; C1-Si2-O6-N7 -166°; Si2-O6-N7-C8 143°; O6-N7-C8-C9 163°; C11-C12-S13-H32 -67°; N7 on C8 axial; S13 on C12 equatorial, 0.18
3: C1-Si2-C4-Br5 -54°; C1-Si2-O6-N7 177°; Si2-O6-N7-C8 -126°; O6-N7-C8-C9 -177°; C11-C12-S13-H32 -64°; N7 on C8 axial; S13 on C12 equatorial, 0.43
4: C1-Si2-C4-Br5 -46°; C1-Si2-O6-N7 -178°; Si2-O6-N7-C8 -144°; O6-N7-C8-C9 71°; C11-C12-S13-H32 172°; N7 on C8 equatorial; S13 on C12 axial, 0.87
5: C1-Si2-C4-Br5 63°; C1-Si2-O6-N7 177°; Si2-O6-N7-C8 -139°; O6-N7-C8-C9 -57°; C11-C12-S13-H32 -177°; N7 on C8 axial; S13 on C12 equatorial, 1.97

C=C/C(Cc1ccncc1)=N/O:

1: C1-C2-C3-C4 3°; C2-C3-C4-C5 -80°; C3-C4-C5-C6 -47°; C3-N11-O12-H22 177°, 0.00
2: C1-C2-C3-C4 0°; C2-C3-C4-C5 101°; C3-C4-C5-C6 115°; C3-N11-O12-H22 -180°, 0.69
3: C1-C2-C3-C4 3°; C2-C3-C4-C5 -102°; C3-C4-C5-C6 -130°; C3-N11-O12-H22 180°, 0.70
4: C1-C2-C3-C4 -156°; C2-C3-C4-C5 -77°; C3-C4-C5-C6 124°; C3-N11-O12-H22 180°, 3.06
5: C1-C2-C3-C4 158°; C2-C3-C4-C5 -76°; C3-C4-C5-C6 -65°; C3-N11-O12-H22 176°, 3.16

C=C/C(Cc1ccncc1)=N\O:

1: C1-C2-C3-C4 1°; C2-C3-C4-C5 -71°; C3-C4-C5-C6 138°; C3-N11-O12-H22 -179°, 0.00
2: C1-C2-C3-C4 0°; C2-C3-C4-C5 72°; C3-C4-C5-C6 -132°; C3-N11-O12-H22 179°, 0.03
3: C1-C2-C3-C4 0°; C2-C3-C4-C5 179°; C3-C4-C5-C6 -87°; C3-N11-O12-H22 180°, 1.66
4: C1-C2-C3-C4 8°; C2-C3-C4-C5 90°; C3-C4-C5-C6 115°; C3-N11-O12-H22 -180°, 2.08